Calculated bond lengths and angles (isolated molecules, atoms numbered as in the SMILES, hydrogens last)

**CC(=O)NC1C=CNC=C1**

bond,length (Å)
C1-C2,1.510
C2=O3,1.220
C2-N4,1.359
N4-C5,1.467
C5-C6,1.504
C6=C7,1.339
C7-N8,1.385
N8-C9,1.381
C9=C10,1.341
C10-C5,1.500

angle,value (degrees)
C1-C2-O3,121.8
C1-C2-N4,115.6
O3-C2-N4,122.6
C2-N4-C5,122.0
N4-C5-C6,111.2
N4-C5-C10,109.5
C6-C5-C10,110.2
C5-C6-C7,122.3
C6-C7-N8,122.2
C7-N8-C9,118.5
N8-C9-C10,122.4
C9-C10-C5,122.2

**CCC1C=CNC=C1**

bond,length (Å)
C1-C2,1.521
C2-C3,1.542
C3-C4,1.507
C4=C5,1.338
C5-N6,1.391
N6-C7,1.391
C7=C8,1.338
C8-C3,1.507

angle,value (degrees)
C1-C2-C3,113.7
C2-C3-C4,111.9
C2-C3-C8,111.9
C4-C3-C8,109.2
C3-C4-C5,122.6
C4-C5-N6,122.2
C5-N6-C7,117.4
N6-C7-C8,122.2
C7-C8-C3,122.6

**COC(=O)C1C=CNC=C1**

bond,length (Å)
C1-O2,1.431
O2-C3,1.345
C3=O4,1.203
C3-C5,1.524
C5-C6,1.503
C6=C7,1.337
C7-N8,1.387
N8-C9,1.385
C9=C10,1.338
C10-C5,1.509

angle,value (degrees)
C1-O2-C3,114.5
O2-C3-O4,123.5
O2-C3-C5,110.6
O4-C3-C5,125.9
C3-C5-C6,111.1
C3-C5-C10,111.0
C6-C5-C10,110.4
C5-C6-C7,122.2
C6-C7-N8,122.6
C7-N8-C9,118.0
N8-C9-C10,122.6
C9-C10-C5,122.0

**COC1C=CNC=C1**

bond,length (Å)
C1-O2,1.412
O2-C3,1.444
C3-C4,1.497
C4=C5,1.342
C5-N6,1.380
N6-C7,1.380
C7=C8,1.342
C8-C3,1.497

angle,value (degrees)
C1-O2-C3,114.3
O2-C3-C4,111.7
O2-C3-C8,111.7
C4-C3-C8,110.2
C3-C4-C5,122.1
C4-C5-N6,121.9
C5-N6-C7,119.0
N6-C7-C8,121.8
C7-C8-C3,122.1

**COCC1C=CNC=C1**

bond,length (Å)
C1-O2,1.407
O2-C3,1.410
C3-C4,1.525
C4-C5,1.506
C5=C6,1.338
C6-N7,1.389
N7-C8,1.393
C8=C9,1.337
C9-C4,1.506

angle,value (degrees)
C1-O2-C3,111.6
O2-C3-C4,108.7
C3-C4-C5,110.4
C3-C4-C9,111.3
C5-C4-C9,109.7
C4-C5-C6,122.3
C5-C6-N7,122.4
C6-N7-C8,117.4
N7-C8-C9,122.4
C8-C9-C4,122.2

**CSC1C=CNC=C1**

bond,length (Å)
C1-S2,1.798
S2-C3,1.848
C3-C4,1.495
C4=C5,1.341
C5-N6,1.386
N6-C7,1.386
C7=C8,1.341
C8-C3,1.495

angle,value (degrees)
C1-S2-C3,99.7
S2-C3-C4,111.2
S2-C3-C8,111.2
C4-C3-C8,110.6
C3-C4-C5,121.7
C4-C5-N6,122.0
C5-N6-C7,118.2
N6-C7-C8,122.0
C7-C8-C3,121.7